**Computed conformers (gas phase, atoms numbered as in the SMILES, hydrogens last, ±0.004 eV)**

C=C[C@@H](Br)C[C@@H](C=C)[C@@H]1CO1:

| conformer | shape | ΔE (eV) |
| --- | --- | --- |
| 1 | C1-C2-C3-Br4 116°; C2-C3-C5-C6 66°; C3-C5-C6-C7 65°; C5-C6-C7-C8 -120°; C5-C6-C9-C10 141° | 0.000 |
| 2 | C1-C2-C3-Br4 116°; C2-C3-C5-C6 173°; C3-C5-C6-C7 168°; C5-C6-C7-C8 128°; C5-C6-C9-C10 146° | 0.029 |
| 3 | C1-C2-C3-Br4 116°; C2-C3-C5-C6 174°; C3-C5-C6-C7 172°; C5-C6-C7-C8 6°; C5-C6-C9-C10 147° | 0.030 |
| 4 | C1-C2-C3-Br4 117°; C2-C3-C5-C6 67°; C3-C5-C6-C7 70°; C5-C6-C7-C8 11°; C5-C6-C9-C10 -92° | 0.065 |
| 5 | C1-C2-C3-Br4 115°; C2-C3-C5-C6 61°; C3-C5-C6-C7 61°; C5-C6-C7-C8 121°; C5-C6-C9-C10 143° | 0.068 |

C=C[C@@H](Br)C[C@H](C=C)[C@@H]1CO1:

| conformer | shape | ΔE (eV) |
| --- | --- | --- |
| 1 | C1-C2-C3-Br4 115°; C2-C3-C5-C6 175°; C3-C5-C6-C7 -62°; C5-C6-C7-C8 117°; C5-C6-C9-C10 -91° | 0.000 |
| 2 | C1-C2-C3-Br4 116°; C2-C3-C5-C6 176°; C3-C5-C6-C7 -65°; C5-C6-C7-C8 117°; C5-C6-C9-C10 30° | 0.009 |
| 3 | C1-C2-C3-Br4 111°; C2-C3-C5-C6 65°; C3-C5-C6-C7 -173°; C5-C6-C7-C8 -2°; C5-C6-C9-C10 -100° | 0.023 |
| 4 | C1-C2-C3-Br4 114°; C2-C3-C5-C6 60°; C3-C5-C6-C7 -179°; C5-C6-C7-C8 113°; C5-C6-C9-C10 138° | 0.036 |
| 5 | C1-C2-C3-Br4 111°; C2-C3-C5-C6 66°; C3-C5-C6-C7 -173°; C5-C6-C7-C8 120°; C5-C6-C9-C10 -99° | 0.038 |

C=C[C@@H](Br)C[C@H](C=C)[C@H]1CO1:

| conformer | shape | ΔE (eV) |
| --- | --- | --- |
| 1 | C1-C2-C3-Br4 115°; C2-C3-C5-C6 177°; C3-C5-C6-C7 -60°; C5-C6-C7-C8 114°; C5-C6-C9-C10 -139° | 0.000 |
| 2 | C1-C2-C3-Br4 122°; C2-C3-C5-C6 68°; C3-C5-C6-C7 -174°; C5-C6-C7-C8 120°; C5-C6-C9-C10 -149° | 0.006 |
| 3 | C1-C2-C3-Br4 -120°; C2-C3-C5-C6 176°; C3-C5-C6-C7 -60°; C5-C6-C7-C8 115°; C5-C6-C9-C10 -139° | 0.026 |
| 4 | C1-C2-C3-Br4 115°; C2-C3-C5-C6 177°; C3-C5-C6-C7 -55°; C5-C6-C7-C8 116°; C5-C6-C9-C10 -19° | 0.028 |
| 5 | C1-C2-C3-Br4 115°; C2-C3-C5-C6 174°; C3-C5-C6-C7 -66°; C5-C6-C7-C8 -16°; C5-C6-C9-C10 -142° | 0.049 |

COC[C@@H](O)CC(=O)CC=O:

| conformer | shape | ΔE (eV) |
| --- | --- | --- |
| 1 | C1-O2-C3-C4 -176°; O2-C3-C4-O5 57°; C3-C4-O5-H18 -47°; C3-C4-C6-C7 177°; C4-C6-C7-O8 -85°; hydrogen bond O5-H···O2 2.22 Å | 0.000 |
| 2 | C1-O2-C3-C4 -177°; O2-C3-C4-O5 -180°; C3-C4-O5-H18 -175°; C3-C4-C6-C7 180°; C4-C6-C7-O8 11°; hydrogen bond O5-H···O8 2.09 Å | 0.015 |